## Geometry (computed, gas phase, Å, at the energy minimum)

24
C7H6F3N3O4S
S -1.5218 -2.1664 1.0145
N -0.3340 -0.6306 -0.8494
O -2.4231 -1.5931 1.9625
N 0.4752 1.6986 -3.2983
C -2.4180 -2.6124 -0.4324
F 2.0917 1.9806 -0.6358
H -3.0891 -3.4012 -0.0981
C 0.4904 0.3572 -1.2342
C 1.2121 1.0667 -0.2819
H 0.7374 -0.2815 -3.3242
O -0.6659 -3.2503 1.3844
C 1.7419 1.4835 2.1877
H -2.9803 -1.7548 -0.7871
C -0.4488 -0.8389 0.4479
C 1.0154 0.7625 1.0600
O 0.2215 2.7424 -2.4262
H 0.1596 3.5015 -3.0112
O 1.3910 1.0384 3.4002
H 0.7359 0.3332 3.2863
F 1.4949 2.8082 2.0834
F 3.0736 1.3441 2.0025
H -1.7318 -2.9798 -1.1873
C 0.6002 0.5822 -2.6897
N 0.1720 -0.1902 1.4261
SMILES: CS(=O)(=O)c1nc(/C=N\O)c(F)c(C(O)(F)F)n1

18
C5H6N2O4S
C 0.1413 -0.6107 -1.0390
H 0.1961 -1.4620 -5.1592
C 0.0151 -0.2876 -2.4497
C -0.4980 2.0358 2.3575
H -1.4647 2.0313 1.8648
O -1.0712 -0.3081 3.3466
N 0.1989 -1.2032 -3.3199
H -0.5623 2.5013 3.3391
O 1.3082 0.3788 3.2433
O 0.0393 -0.6942 -4.6048
S -0.0078 0.3818 2.6901
C 0.1113 -0.2723 1.0436
H 0.7297 -2.7584 -0.7653
C 0.4727 -1.7744 -0.4248
N -0.0901 0.3574 -0.0624
H -0.2325 0.7307 -2.7305
H 0.2590 2.5181 1.7480
O 0.4551 -1.5644 0.9226
SMILES: CS(=O)(=O)c1nc(/C=N/O)co1

18
C5H6N2O4S
H 0.7614 2.7875 0.6900
H -3.1148 0.1136 -0.2408
O -1.3463 -2.2043 -2.1937
N -0.2861 0.4790 -0.0469
S -1.7540 -1.6732 -0.9330
H -2.4730 0.3428 -1.9009
C 1.5975 -0.5778 0.5391
C -2.8939 -0.3615 -1.1909
N 2.5776 2.3066 1.3538
O 3.4038 1.1948 1.5286
H 2.5545 -0.9309 0.8634
O 0.7196 -1.5048 0.0616
C 0.9995 0.6429 0.4805
O -2.2438 -2.5363 0.0931
C -0.3692 -0.7865 -0.2612
H -3.7784 -0.8461 -1.5998
H 4.1957 1.5836 1.9069
C 1.4499 1.9705 0.8501
SMILES: CS(=O)(=O)c1nc(/C=N\O)co1

39
C14H17N3O4S
C -2.7112 0.8915 0.7047
H -1.7488 0.9594 -4.6647
C 2.0649 -1.8639 -0.9108
H 2.5629 -2.2361 -0.0158
C -0.8992 -0.6236 1.0904
O -2.8067 1.7229 -2.1298
C 3.1883 0.3737 -0.8671
H -2.7971 1.9258 0.3875
C -2.4913 0.7347 2.2187
N 0.1860 -0.4529 -1.4474
H -2.1853 -0.4920 -3.7155
O -0.1514 -1.7480 3.8025
C -1.4573 0.3031 -3.8476
C -1.5073 0.1925 0.1291
C -0.9146 0.2248 -1.1208
N 3.9960 1.5686 0.7572
H 0.7406 -1.9467 1.5130
H 1.8694 2.0171 -1.6174
H 0.4174 -1.7081 4.5730
H -2.2910 -1.4186 2.4915
O -0.4380 2.3218 -2.5745
H -0.0127 0.3053 3.4961
H -1.9158 1.5886 2.5841
H 1.8694 -2.7202 -1.5592
H -0.4574 -0.0902 -3.9954
C -1.6461 -0.5392 2.3983
C 2.6081 1.5953 -0.9557
C 2.9796 -0.8759 -1.6481
S -1.4582 1.3236 -2.4103
C 0.7670 -1.2128 -0.5180
H 2.5310 -0.6179 -2.6047
C 0.2446 -1.3348 0.7737
C -0.7656 -0.4784 3.6275
H 3.9414 -1.3492 -1.8422
H -3.4228 0.6980 2.7792
H -1.3800 -0.2233 4.4959
H -3.6198 0.3829 0.3761
N 4.0323 0.4318 0.2239
O 3.0788 2.3707 0.0226
SMILES: CS(=O)(=O)c1nc(CCc2conn2)cc2c1CC[C@@H]2CO

35
C14H11N3O5S2
C -2.7374 -0.7051 0.0693
S 3.9191 0.2867 -3.4337
H 2.9160 -1.4329 -4.6626
H -1.1450 -0.8697 5.1360
S 2.8117 0.4914 -0.6369
C -0.3514 1.2691 1.0709
O 5.0806 0.4018 -2.6029
H -0.0191 -0.7643 2.9226
N -1.7982 -2.6196 0.8270
C 2.5533 0.2184 -2.3099
C 1.1262 0.2525 -0.4207
C 3.8786 -1.3095 -4.1750
C -1.3184 -0.0314 4.4748
O 0.5911 0.2975 0.8369
O -0.6473 2.1043 0.2667
H -3.0855 2.6907 4.5011
C -0.9411 1.1209 2.4233
C 0.4902 -0.0234 -1.6005
H 4.0412 -2.0615 -3.4086
O 3.6383 1.2572 -4.4410
H 4.6862 -1.3170 -4.9040
H -1.4856 0.6792 -1.9605
C -1.6318 -0.9725 -0.6696
N -2.1633 0.9015 4.9191
C -2.3987 1.9467 4.1203
O -1.0571 -2.1090 -0.2388
C -0.6803 0.0270 3.2404
C -2.7874 -1.7821 0.9919
C -1.8189 2.1031 2.8688
H -3.5025 -1.9729 1.7746
H -1.0810 -0.8592 -2.7176
C -0.9736 -0.2714 -1.8058
N 1.3333 -0.0383 -2.6789
H -3.4040 0.1323 -0.0251
H -2.0384 2.9592 2.2483
SMILES: CS(=O)(=O)c1nc(Cc2ccno2)c(OC(=O)c2ccncc2)s1

24
C7H7FN4O2S3
N -0.5712 0.2563 -2.5085
S -0.1050 -0.7618 1.3874
O -2.7030 -1.1842 0.2216
C -3.5228 -0.0566 -1.9916
C 1.4927 -0.1486 1.7054
C 0.6064 0.8468 -2.5994
C -0.8450 -0.2726 -1.3132
C 0.0282 -0.2012 -0.2510
N 1.1634 -0.7078 3.9635
C 2.1085 0.4624 0.6359
H 1.6065 -1.4154 4.5308
O -2.3020 -2.3494 -1.9343
H -4.4854 -0.5622 -1.9543
N 2.0388 -0.3340 2.9336
C 1.2699 0.4402 -0.5085
S 3.7414 1.0947 0.7176
H -3.1899 0.0804 -3.0154
H 3.4430 2.3623 0.4036
H 2.8370 0.2501 3.1442
S -2.3979 -1.1394 -1.1805
H 0.9263 0.0879 4.5424
H -3.5597 0.8850 -1.4518
F 0.8644 1.3884 -3.7770
N 1.5555 0.9788 -1.7006
SMILES: CS(=O)(=O)c1nc(F)nc2c(S)c(NN)sc12